Dissociation curves (calculated, gas phase, molecules kept rigid in the shapes that they have in contact, zero with the same shapes far apart, ±0.1 kcal/mol)

**acetamide, CC(N)=O and chloroform, ClC(Cl)Cl, H···Cl**

distance (Å): energy (kcal/mol)
2.23: -3.6
2.43: -6.7
2.63: -7.4
2.83: -7.0
3.03: -6.2
3.33: -4.8
3.63: -3.6
4.13: -2.3
4.63: -1.5
5.63: -0.7
6.63: -0.4
8.63: -0.2

**methylamine, CN and 2-pyridone, O=c1cccc[nH]1, N···H**

1.50: -5.2
1.70: -10.5
1.90: -11.7
2.10: -11.0
2.30: -9.7
2.60: -7.4
2.90: -5.4
3.40: -3.2
3.90: -1.9
4.90: -0.7
5.90: -0.3
7.90: -0.1

**c1cnc[nH]1 and [SiH4], N···Si**

2.63: -1.8
2.83: -3.0
3.03: -3.3
3.23: -3.1
3.43: -2.7
3.73: -2.1
4.03: -1.5
4.53: -0.9
5.03: -0.5
6.03: -0.2
7.03: -0.1
9.03: 0.0

**formaldehyde, C=O and cyclopentadiene, C1=CCC=C1, C···C**

3.06: -1.5
3.26: -3.1
3.46: -3.5
3.66: -3.3
3.86: -2.9
4.16: -2.2
4.46: -1.6
4.96: -1.0
5.46: -0.6
6.46: -0.3
7.46: -0.1
9.46: 0.0

**bromide, [Br-] and indole, c1ccc2[nH]ccc2c1, Br···H**

1.81: -15.1
2.01: -20.7
2.21: -22.0
2.41: -21.2
2.61: -19.6
2.91: -16.8
3.21: -14.1
3.71: -10.6
4.21: -8.2
5.21: -5.1
6.21: -3.4
8.21: -1.9

**CN(C)[C@@H]1CS1 and acetaldehyde, CC=O, S···C**

2.97: -3.2
3.17: -5.1
3.37: -5.5
3.57: -5.3
3.77: -4.7
4.07: -3.8
4.37: -3.0
4.87: -1.9
5.37: -1.3
6.37: -0.6
7.37: -0.3
9.37: -0.1